Computed bonds broken and formed (gas phase, 298.15 K, bond dissociation enthalpies in kJ/mol, ±2 kJ/mol)

C=CCNC=CCCl + ammonia (N) -> C=CC(N)NC=CCCl + hydrogen ([H][H])
Broken: C-H in C=CCNC=CCCl 329, N-H in ammonia (N) 449
Formed: C-N in C=CC(N)NC=CCCl 284, H-H in hydrogen ([H][H]) 435
ΔH = 778 - 719 = 59 kJ/mol

CC(N=O)N(C)C + water (O) -> methanol (CO) + CN(C)CN=O
Broken: C-C in CC(N=O)N(C)C 238, O-H in water (O) 496
Formed: C-O in methanol (CO) 384, C-H in CN(C)CN=O 276
ΔH = 734 - 660 = 74 kJ/mol